# Bond lengths and angles, computed (gas phase, atoms numbered as in the SMILES, hydrogens last)

## Cc1ncnnc1/C=N/c1cc(Br)cc(N(C)C)c1B(O)O

bond	length (Å)
C1-C2	1.491
C2:N3	1.327
N3:C4	1.335
C4:N5	1.329
N5:N6	1.324
N6:C7	1.336
C7-C8	1.469
C8=N9	1.276
N9-C10	1.420
C10:C11	1.397
C11:C12	1.381
C12-Br13	1.887
C12:C14	1.386
C14:C15	1.395
C15-N16	1.433
N16-C17	1.467
N16-C18	1.456
C15:C19	1.411
C19-B20	1.599
B20-O21	1.357
B20-O22	1.353
C7:C2	1.414
C19:C10	1.407
C1-H23	1.086
C1-H24	1.091
C1-H25	1.087
C4-H26	1.081
C8-H27	1.092
C11-H28	1.080
C14-H29	1.078
C17-H30	1.096
C17-H31	1.086
C17-H32	1.088
C18-H33	1.097
C18-H34	1.088
C18-H35	1.087
O21-H36	0.967
O22-H37	0.972

angle	value (degrees)
C1-C2-N3	116.9
C1-C2-C7	124.8
N3-C2-C7	118.2
C2-N3-C4	116.5
N3-C4-N5	127.0
C4-N5-N6	117.0
N5-N6-C7	119.8
N6-C7-C8	111.5
N6-C7-C2	121.4
C8-C7-C2	127.1
C7-C8-N9	124.4
C8-N9-C10	117.7
N9-C10-C11	118.8
N9-C10-C19	118.8

## Cc1ncnnc1/C=N\c1cc(Br)cc(N(C)C)c1B(O)O

bond	length (Å)
C1-C2	1.493
C2:N3	1.326
N3:C4	1.337
C4:N5	1.328
N5:N6	1.330
N6:C7	1.329
C7-C8	1.486
C8=N9	1.273
N9-C10	1.420
C10:C11	1.395
C11:C12	1.377
C12-Br13	1.887
C12:C14	1.390
C14:C15	1.390
C15-N16	1.433
N16-C17	1.466
N16-C18	1.456
C15:C19	1.414
C19-B20	1.585
B20-O21	1.353
B20-O22	1.367
C7:C2	1.410
C19:C10	1.402
C1-H23	1.091
C1-H24	1.085
C1-H25	1.091
C4-H26	1.081
C8-H27	1.087
C11-H28	1.079
C14-H29	1.078
C17-H30	1.089
C17-H31	1.086
C17-H32	1.096
C18-H33	1.088
C18-H34	1.087
C18-H35	1.097
O21-H36	0.972
O22-H37	0.959

angle	value (degrees)
C1-C2-N3	118.7
C1-C2-C7	122.5
N3-C2-C7	118.8
C2-N3-C4	115.6
N3-C4-N5	127.3
C4-N5-N6	117.5
N5-N6-C7	118.8
N6-C7-C8	117.0
N6-C7-C2	122.0
C8-C7-C2	121.0
C7-C8-N9	127.0
C8-N9-C10	120.2
N9-C10-C11	116.2
N9-C10-C19	121.0

## CS(=O)(=O)O[C@@H]1CCC[C@@H]1C1CC1

bond	length (Å)
C1-S2	1.760
S2=O3	1.419
S2=O4	1.426
S2-O5	1.574
O5-C6	1.462
C6-C7	1.515
C7-C8	1.542
C8-C9	1.547
C9-C10	1.537
C10-C11	1.500
C11-C12	1.501
C12-C13	1.505
C10-C6	1.522
C13-C11	1.504
C1-H14	1.087
C1-H15	1.086
C1-H16	1.086
C6-H17	1.088
C7-H18	1.091
C7-H19	1.087
C8-H20	1.088
C8-H21	1.088
C9-H22	1.090
C9-H23	1.088
C10-H24	1.096
C11-H25	1.082
C12-H26	1.079
C12-H27	1.080
C13-H28	1.081
C13-H29	1.080

angle	value (degrees)
C1-S2-O3	108.7
C1-S2-O4	108.4
C1-S2-O5	102.0
O3-S2-O4	121.1
O3-S2-O5	105.6
O4-S2-O5	109.4
S2-O5-C6	118.5
O5-C6-C7	108.7
O5-C6-C10	106.7
C7-C6-C10	103.9
C6-C7-C8	104.4
C7-C8-C9	105.9
C8-C9-C10	105.8
C9-C10-C11	115.1

## CP(C)COc1ncc(COc2snc(C=O)c2F)nc1Cl

bond	length (Å)
C1-P2	1.835
P2-C3	1.837
P2-C4	1.848
C4-O5	1.445
O5-C6	1.329
C6:N7	1.312
N7:C8	1.344
C8:C9	1.377
C9-C10	1.494
C10-O11	1.450
O11-C12	1.340
C12:S13	1.716
S13:N14	1.639
N14:C15	1.326
C15-C16	1.478
C16=O17	1.208
C15:C18	1.415
C18-F19	1.332
C9:N20	1.351
N20:C21	1.301
C21-Cl22	1.719
C21:C6	1.423
C18:C12	1.371
C1-H23	1.089
C1-H24	1.089
C1-H25	1.090
C3-H26	1.092
C3-H27	1.089
C3-H28	1.090
C4-H29	1.088
C4-H30	1.087
C8-H31	1.081
C10-H32	1.089
C10-H33	1.085
C16-H34	1.102

angle	value (degrees)
C1-P2-C3	99.3
C1-P2-C4	99.1
C3-P2-C4	101.6
P2-C4-O5	114.5
C4-O5-C6	117.7
O5-C6-N7	122.0
O5-C6-C21	117.4
N7-C6-C21	120.6
C6-N7-C8	117.2
N7-C8-C9	122.1
C8-C9-C10	122.5
C8-C9-N20	120.7
C10-C9-N20	116.7
C9-C10-O11	110.8

## C=C(C)[C@@H]1C(=O)NC(=O)[C@@H]1c1ccc(Cl)cc1

bond	length (Å)
C1=C2	1.333
C2-C3	1.500
C2-C4	1.510
C4-C5	1.526
C5=O6	1.203
C5-N7	1.384
N7-C8	1.384
C8=O9	1.204
C8-C10	1.523
C10-C11	1.507
C11:C12	1.392
C12:C13	1.392
C13:C14	1.386
C14-Cl15	1.731
C14:C16	1.389
C16:C17	1.387
C10-C4	1.557
C17:C11	1.396
C1-H18	1.081
C1-H19	1.081
C3-H20	1.087
C3-H21	1.091
C3-H22	1.092
C4-H23	1.088
N7-H24	1.007
C10-H25	1.095
C12-H26	1.080
C13-H27	1.080
C16-H28	1.080
C17-H29	1.083

angle	value (degrees)
C1-C2-C3	122.5
C1-C2-C4	120.1
C3-C2-C4	117.4
C2-C4-C5	109.6
C2-C4-C10	115.1
C5-C4-C10	103.4
C4-C5-O6	127.6
C4-C5-N7	107.4
O6-C5-N7	125.0
C5-N7-C8	114.9
N7-C8-O9	124.6
N7-C8-C10	106.8
O9-C8-C10	128.5
C8-C10-C11	117.0

## Cc1ccc(CC(=O)/C=C/C(N)=O)cc1

bond	length (Å)
C1-C2	1.502
C2:C3	1.393
C3:C4	1.391
C4:C5	1.392
C5-C6	1.509
C6-C7	1.514
C7=O8	1.214
C7-C9	1.490
C9=C10	1.334
C10-C11	1.490
C11-N12	1.359
C11=O13	1.216
C5:C14	1.395
C14:C15	1.388
C15:C2	1.396
C1-H16	1.091
C1-H17	1.089
C1-H18	1.088
C3-H19	1.082
C4-H20	1.083
C6-H21	1.088
C6-H22	1.091
C9-H23	1.083
C10-H24	1.084
N12-H25	1.001
N12-H26	1.003
C14-H27	1.083
C15-H28	1.082

angle	value (degrees)
C1-C2-C3	121.0
C1-C2-C15	120.8
C3-C2-C15	118.1
C2-C3-C4	121.0
C3-C4-C5	120.7
C4-C5-C6	121.6
C4-C5-C14	118.5
C6-C5-C14	119.8
C5-C6-C7	109.6
C6-C7-O8	122.1
C6-C7-C9	116.0
O8-C7-C9	121.9
C7-C9-C10	121.1
C9-C10-C11	120.5